Reaction energies (computed, isolated molecules, 298.15 K, machine-learned potential, ±3 kJ/mol)

{"reaction": "Brc1ccc(Cc2ccccc2)s1 + O[N+](=O)[O-] ⇌ O=[N+]([O-])c1ccccc1Cc1ccc(Br)s1 + O", "type": "nitration of the aromatic ring with nitric acid", "delta_h_kj_per_mol": -119.0}
{"reaction": "Brc1ccc(Cc2ccccc2)s1 + C ⇌ Cc1ccc(Br)s1 + Cc1ccccc1", "type": "exchange of groups with methane", "delta_h_kj_per_mol": 10.6}
{"reaction": "Brc1ccc(Cc2ccccc2)s1 + Cl ⇌ Clc1ccc(Cc2ccccc2)s1 + Br", "type": "exchange of bromine for chlorine", "delta_h_kj_per_mol": 7.1}
{"reaction": "Brc1ccc(Cc2ccccc2)s1 + ClCl ⇌ Clc1cc(Br)sc1Cc1ccccc1 + Cl", "type": "chlorination of the aromatic ring", "delta_h_kj_per_mol": -118.0}
{"reaction": "Brc1ccc(Cc2ccccc2)s1 + O[N+](=O)[O-] ⇌ O=[N+]([O-])c1cccc(Cc2ccc(Br)s2)c1 + O", "type": "nitration of the aromatic ring with nitric acid", "delta_h_kj_per_mol": -127.2}
{"reaction": "Brc1ccc(Cc2ccccc2)s1 + ClCl ⇌ ClC(c1ccccc1)c1ccc(Br)s1 + Cl", "type": "chlorination of a saturated carbon", "delta_h_kj_per_mol": -114.9}
{"reaction": "Brc1ccc(Cc2ccccc2)s1 + ClCl ⇌ Clc1cccc(Cc2ccc(Br)s2)c1 + Cl", "type": "chlorination of the aromatic ring", "delta_h_kj_per_mol": -123.0}